## Computed bond strengths of NCc1cccc(S(=O)(=O)NCBr)c1 (isolated molecules, 298.15 K, ±0.03 eV)

bond: radicals formed | bond dissociation enthalpy (eV)
C-Br: [CH2]NS(=O)(=O)c1cccc(CN)c1 + [Br] | 2.908
C-N: [NH2] + [CH2]c1cccc(S(=O)(=O)NCBr)c1 | 3.210
N-S: NCc1cccc([S](=O)=O)c1 + [NH]CBr | 3.234
C-H: N[CH]c1cccc(S(=O)(=O)NCBr)c1 + [H] | 3.459
C-S: NCc1c[c]ccc1 + O=[S](=O)NCBr | 3.765
C-N: [NH]S(=O)(=O)c1cccc(CN)c1 + [CH2]Br | 3.929
C-C: [CH2]N + O=S(=O)(NCBr)c1c[c]ccc1 | 4.194
C-H: NCc1cccc(S(=O)(=O)N[CH]Br)c1 + [H] | 4.264
N-H: [NH]Cc1cccc(S(=O)(=O)NCBr)c1 + [H] | 4.393
N-H: NCc1cccc(S(=O)(=O)[N]CBr)c1 + [H] | 4.570
C-H: NCc1[c]ccc(S(=O)(=O)NCBr)c1 + [H] | 4.897
C-H: NCc1c[c]cc(S(=O)(=O)NCBr)c1 + [H] | 4.908
C-H: NCc1[c]c(S(=O)(=O)NCBr)ccc1 + [H] | 4.958
C-H: NCc1cc[c]c(S(=O)(=O)NCBr)c1 + [H] | 4.973